Geometry and vibrations of C=CCOC(=N)COc1ccccc1, C11H13NO2 (computed, isolated molecules, Å, at the energy minimum)

27
C11H13NO2
C 0.0914 -4.8119 -3.0712
C 0.5647 -3.5709 -2.9879
C -0.3042 -2.3849 -2.7553
O 0.1917 -1.7066 -1.5892
C -0.4737 -0.5872 -1.2583
N -1.4588 -0.1532 -1.9191
C 0.1453 0.0029 -0.0192
O -0.5649 1.1721 0.3087
C -0.1574 1.8584 1.4165
C -0.8835 3.0133 1.7079
C -0.5475 3.7773 2.8127
C 0.5116 3.4003 3.6379
C 1.2275 2.2517 3.3400
C 0.9023 1.4717 2.2297
H -0.9626 -5.0175 -2.9397
H 0.7402 -5.6498 -3.2784
H 1.6232 -3.3786 -3.1149
H -0.2754 -1.6895 -3.5950
H -1.3426 -2.6706 -2.5935
H -1.7982 0.6990 -1.4839
H 0.0922 -0.7333 0.7870
H 1.1984 0.2206 -0.2161
H -1.7017 3.2901 1.0587
H -1.1139 4.6711 3.0324
H 0.7706 3.9966 4.5003
H 2.0503 1.9469 3.9708
H 1.4750 0.5820 2.0190

Vibrational wavenumbers, cm⁻¹: 27, 40, 57, 68, 89, 126, 175, 186, 233, 237, 307, 358, 419, 435, 511, 514, 568, 575, 622, 650, 699, 702, 765, 832, 850, 893, 901, 938, 951, 954, 978, 998, 1006, 1014, 1020, 1026, 1047, 1059, 1102, 1124, 1132, 1172, 1189, 1196, 1261, 1272, 1283, 1317, 1329, 1342, 1360, 1386, 1456, 1478, 1492, 1504, 1509, 1535, 1638, 1653, 1701, 1732, 3024, 3056, 3070, 3108, 3148, 3170, 3186, 3193, 3205, 3213, 3221, 3242, 3521
Zero-point energy: 582 kJ/mol
Entropy at 298.15 K (vibrations below 60 cm^-1 counted as 60): 489.1 J/(mol K)
Rotational constants (GHz): 2.557, 0.230, 0.213